Geometry (calculated, gas phase, Å, at the energy minimum)

20
C7H10O2S
C 0.2755 -2.5859 0.2132
C -1.4327 -0.1005 -1.0475
C -0.8103 0.9426 -0.1652
H 1.1583 -3.1513 0.4798
H -2.4846 -0.0200 -1.2780
C 0.5807 1.4096 -0.4776
C 0.1303 -1.3269 0.6428
H -1.4681 1.7038 0.2290
H -0.8183 -0.5023 -1.8413
S -0.8337 -3.5279 -0.7586
O 0.9207 1.8699 1.8713
H 0.5760 2.2123 -1.2164
H 2.9412 2.6825 1.2335
H -1.8469 -0.5321 1.0772
H 1.1752 0.6027 -0.9110
H 0.9110 -0.9307 1.2824
C -1.0313 -0.4468 0.3690
C 1.3191 1.9032 0.7372
O 2.5307 2.3991 0.4070
H -1.7930 -2.6012 -0.8467
SMILES: O=C(O)C[C@H]1C[C@H]1/C=C\S

11
C4H3FN2O
F -0.2804 2.0850 -2.0153
C -0.2623 -0.9190 0.5246
H 1.5037 1.8674 -0.1496
C -0.2462 1.0807 -1.1433
H 1.4903 -0.0878 1.4832
O -0.3102 -1.9654 1.3669
H -1.0691 -2.4974 1.0986
C 0.7623 0.0287 0.6958
N -1.1831 -0.8511 -0.4104
N -1.1748 0.1814 -1.2715
C 0.7698 1.0774 -0.1790
SMILES: Oc1ccc(F)nn1

26
C6H15NO3S
C -0.8275 -0.9024 -0.6617
H -1.1598 -1.8818 -0.3224
H -2.9027 -1.2413 0.9315
H 3.1197 0.0738 -0.1335
C 2.6195 0.3129 -1.0712
C 1.0401 0.8788 1.8732
H 0.0855 1.3575 1.6719
H -3.5039 -0.5532 -0.5939
H 1.2988 0.9574 2.9263
H -2.1690 1.2700 -1.6441
C -1.6328 1.3771 -0.6897
C 0.6543 -0.8323 -0.3504
O 1.2878 -1.9900 -0.7369
H 1.8255 1.2954 1.2515
O 1.1976 0.3121 -0.9268
O 2.1889 -1.5164 1.6870
H 2.9258 -0.4000 -1.8328
H 2.8800 1.3198 -1.3830
H -0.6260 1.7252 -0.8980
S 0.8379 -0.8680 1.5448
H -0.9604 -0.8563 -1.7513
H -3.4696 0.4304 0.8795
H -2.1513 2.1228 -0.0883
C -2.9368 -0.3394 0.3239
N -1.5855 0.1199 0.0449
H 1.9638 -2.1721 -0.0508
SMILES: CO[C@](O)(CN(C)C)[S@](C)=O

27
C11H9N3O3S
H -2.0142 -0.7614 1.8307
C 1.8267 -1.0393 2.2025
H -0.9244 1.3012 -4.8249
H -2.6662 0.8373 0.5968
C -0.9409 -0.8209 1.9363
H -3.3499 2.0997 -1.4343
O 2.7462 -2.4581 4.3174
N 1.5296 -2.3905 4.2365
C 0.0983 0.9515 -4.7080
C 1.2861 -0.3292 1.1415
H 2.8923 -1.1421 2.3306
C -0.2638 1.5227 -2.1485
C 0.9645 -1.6304 3.1127
C -1.9602 1.0115 -0.1996
N 0.2152 0.8376 -1.1311
O 0.7458 -2.9072 5.0192
C -2.3403 1.7254 -1.3274
C -0.0997 -0.2081 1.0041
C -0.6425 0.5635 -0.1351
C -0.4135 -1.5387 2.9988
H -1.0443 -2.0266 3.7243
H 1.9260 0.1350 0.4058
O 2.2072 1.3142 -3.1510
S 0.9193 1.9578 -3.4582
H 0.6618 1.0874 -5.6272
N -1.4962 1.9953 -2.3240
H 0.1373 -0.0877 -4.3881
SMILES: C[S@](=O)c1nccc(-c2ccc([N+](=O)[O-])cc2)n1

27
C10H14O2S
H 0.1235 0.6982 -2.6179
H 2.5688 0.4780 -2.3590
S -2.0231 1.5350 1.0558
O -2.8354 2.6935 1.2965
H -3.3473 1.1935 -0.7755
C 2.4348 -0.7829 -0.6281
C -0.3290 -0.5316 -0.9116
H -2.1542 -0.5361 -2.0272
C 2.1552 -2.2974 1.3683
C 1.5951 -1.4410 0.2681
C -1.8180 -0.3341 -1.0083
C 0.5304 0.1034 -1.8093
H 2.2018 -3.3413 1.0564
H -1.7792 1.8440 -1.2571
H 1.5315 -2.2475 2.2589
H 0.3237 1.2200 0.9356
H -0.1779 2.8950 0.5157
H 3.1631 -1.9854 1.6350
C 1.9060 -0.0200 -1.6650
H -0.2123 2.3528 2.2140
H 3.5078 -0.8685 -0.5155
C 0.2149 -1.3016 0.1130
H -2.3267 -1.0351 -0.3487
C -0.3365 2.0478 1.1769
H -0.4523 -1.7764 0.8220
O -2.1949 0.3573 1.8600
C -2.2695 1.0803 -0.6527
SMILES: Cc1cccc(CCS(C)(=O)=O)c1